## Heats of reaction (calculated, gas phase, 298.15 K, machine-learned potential, ±0.8 kcal/mol)

reaction,type,ΔH (kcal/mol),ΔG (kcal/mol)
CP(C)COC(=S)CCc1ccccc1 + ClCl → CP(C)COC(=S)CCc1ccc(Cl)cc1 + Cl,chlorination of the aromatic ring,-27.4,-26.8
CP(C)COC(=S)CCc1ccccc1 + O[N+](=O)[O-] → CP(C)COC(=S)CCc1ccccc1[N+](=O)[O-] + O,nitration of the aromatic ring with nitric acid,-28.7,-26.5
CP(C)COC(=S)Cc1ccco1 + ClCl → CP(C)COC(=S)Cc1ccc(Cl)o1 + Cl,chlorination of the aromatic ring,-26.4,-25.9
CP(C)COC(=S)Cc1ccco1 + ClCl → CP(C)COC(=S)Cc1occc1Cl + Cl,chlorination of the aromatic ring,-26.5,-26.0